Geometry of CC/C(C)=N/O, C4H9NO, computed (isolated molecules, Å, at the energy minimum)

Rotational constants (GHz): 6.843, 2.221, 1.888

15
CC/C(C)=N/O
C 0.88 -0.62 -0.58
H 0.95 -0.36 -1.64
H -0.38 1.70 -0.89
H 1.80 1.22 0.14
C -1.05 1.10 -0.28
H -2.79 -1.59 1.27
H -2.03 1.06 -0.74
H 2.94 -0.09 -0.18
H 1.92 -0.14 1.26
C 1.95 0.14 0.20
N -1.15 -1.23 0.46
H -1.17 1.58 0.69
O -2.41 -0.79 0.89
H 1.03 -1.69 -0.49
C -0.50 -0.29 -0.10